Reaction thermochemistry, calculated (isolated molecules, 298.15 K, ±3 kJ/mol)

reaction: type, heat of reaction (kJ/mol)
CN=Cc1nnc(O)s1 + O → O=Cc1nnc(O)s1 + CN: reverse of the imine formation with methylamine, 8
COC(O)c1nnc(O)s1 → O=Cc1nnc(O)s1 + CO: reverse of the addition of methanol to the carbonyl group, 43